## Conformers, calculated (gas phase, atoms numbered as in the SMILES, hydrogens last, ±0.1 kcal/mol)

### C[C@@H](OCS(N)(=O)=O)[Si@@](C)(CC(C)(C)C)[C@H]1CS[C@](F)(C(=O)O)O1

conformer	shape	relative energy (kcal/mol)
1	C1-C2-O3-C4 -104°; C2-O3-C4-S5 -174°; O3-C4-S5-N6 62°; C4-S5-N6-H31 -142°; C1-C2-Si9-C10 -65°; hydrogen bond N6-H···O22 2.22 Å	0.00
2	C1-C2-O3-C4 -120°; C2-O3-C4-S5 -165°; O3-C4-S5-N6 175°; C4-S5-N6-H31 139°; C1-C2-Si9-C10 -46°; hydrogen bond N6-H···O22 2.12 Å	0.47
3	C1-C2-O3-C4 -84°; C2-O3-C4-S5 -90°; O3-C4-S5-N6 -179°; C4-S5-N6-H31 -116°; C1-C2-Si9-C10 56°	0.87
4	C1-C2-O3-C4 -123°; C2-O3-C4-S5 81°; O3-C4-S5-N6 179°; C4-S5-N6-H31 115°; C1-C2-Si9-C10 -40°	1.48
5	C1-C2-O3-C4 46°; C2-O3-C4-S5 151°; O3-C4-S5-N6 49°; C4-S5-N6-H31 130°; C1-C2-Si9-C10 63°; hydrogen bond O23-H···O7 1.91 Å	2.54

### OCC[C@@H]1C[C@@H]2CCC[C@H]2[C@H]2CCCC[C@H]2C1

conformer	shape	relative energy (kcal/mol)
1	H18-O1-C2-C3 -179°; O1-C2-C3-C4 -59°; C2-C3-C4-C5 -56°; C10 on C11 equatorial; C17 on C16 axial	0.00
2	H18-O1-C2-C3 -61°; O1-C2-C3-C4 -57°; C2-C3-C4-C5 -57°; C10 on C11 equatorial; C17 on C16 axial	0.11
3	H18-O1-C2-C3 -56°; O1-C2-C3-C4 -178°; C2-C3-C4-C5 -162°; C10 on C11 equatorial; C17 on C16 axial	0.59
4	H18-O1-C2-C3 176°; O1-C2-C3-C4 173°; C2-C3-C4-C5 -167°; C10 on C11 equatorial; C17 on C16 axial	0.73
5	H18-O1-C2-C3 -63°; O1-C2-C3-C4 -81°; C2-C3-C4-C5 -174°; C10 on C11 equatorial; C17 on C16 axial	1.07

### O=Cc1cc(C(F)(F)F)ccn1

conformer	shape	relative energy (kcal/mol)
1	O1-C2-C3-C4 -1°; C4-C5-C6-F7 -157°	0.00
2	O1-C2-C3-C4 -180°; C4-C5-C6-F7 153°	4.25

### COC[P@@](COc1nn[nH]n1)[C@@H](CCCc1ccccc1)P(C)C

conformer	shape	relative energy (kcal/mol)
1	C1-O2-C3-P4 -74°; O2-C3-P4-C5 -169°; C3-P4-C5-O6 -143°; P4-C5-O6-C7 67°; C5-O6-C7-N8 11°	0.00
2	C1-O2-C3-P4 178°; O2-C3-P4-C5 -65°; C3-P4-C5-O6 51°; P4-C5-O6-C7 156°; C5-O6-C7-N8 7°	0.66
3	C1-O2-C3-P4 179°; O2-C3-P4-C5 177°; C3-P4-C5-O6 41°; P4-C5-O6-C7 166°; C5-O6-C7-N8 -23°	0.92
4	C1-O2-C3-P4 79°; O2-C3-P4-C5 69°; C3-P4-C5-O6 29°; P4-C5-O6-C7 -106°; C5-O6-C7-N8 167°	1.17
5	C1-O2-C3-P4 -77°; O2-C3-P4-C5 177°; C3-P4-C5-O6 52°; P4-C5-O6-C7 178°; C5-O6-C7-N8 0°	2.17

### COC[P@@](COc1nn[nH]n1)[C@H](CCCc1ccccc1)P(C)C

conformer	shape	relative energy (kcal/mol)
1	C1-O2-C3-P4 178°; O2-C3-P4-C5 -52°; C3-P4-C5-O6 -157°; P4-C5-O6-C7 74°; C5-O6-C7-N8 -172°	0.00
2	C1-O2-C3-P4 -75°; O2-C3-P4-C5 149°; C3-P4-C5-O6 49°; P4-C5-O6-C7 163°; C5-O6-C7-N8 8°	1.71
3	C1-O2-C3-P4 81°; O2-C3-P4-C5 70°; C3-P4-C5-O6 58°; P4-C5-O6-C7 -179°; C5-O6-C7-N8 -3°	2.60
4	C1-O2-C3-P4 -180°; O2-C3-P4-C5 176°; C3-P4-C5-O6 77°; P4-C5-O6-C7 -91°; C5-O6-C7-N8 -180°	2.64
5	C1-O2-C3-P4 -78°; O2-C3-P4-C5 -179°; C3-P4-C5-O6 -80°; P4-C5-O6-C7 -177°; C5-O6-C7-N8 4°	3.74

### C[Si](C)(C)[C@@H]1C[C@@H]2CCC[C@@H]2C[C@H]1/N=C/c1cccnc1

conformer	shape	relative energy (kcal/mol)
1	C1-Si2-C5-C6 -51°; C12-C13-N14-C15 -122°; N14-C15-C16-C17 0°	0.00
2	C1-Si2-C5-C6 -59°; C12-C13-N14-C15 -118°; N14-C15-C16-C17 0°	0.38
3	C1-Si2-C5-C6 -65°; C12-C13-N14-C15 -118°; N14-C15-C16-C17 -2°	0.45
4	C1-Si2-C5-C6 66°; C12-C13-N14-C15 -121°; N14-C15-C16-C17 -180°	0.77
5	C1-Si2-C5-C6 179°; C12-C13-N14-C15 -118°; N14-C15-C16-C17 178°	1.09